**Bond dissociation enthalpies (calculated, isolated molecules, 298.15 K, some bonds left out, ±0.02 eV)**

**COc1cccc(CP(C)C)c1**

| bond | radicals formed | bond dissociation enthalpy (eV) |
| --- | --- | --- |
| C-P | [CH2]c1cccc(OC)c1 + C[P]C | 2.696 |
| C-O | [CH3] + CP(C)Cc1cccc([O])c1 | 2.805 |
| C-P | COc1cccc(C[P]C)c1 + [CH3] | 3.231 |
| C-H | COc1cccc([CH]P(C)C)c1 + [H] | 3.780 |
| C-H | [CH2]P(C)Cc1cccc(OC)c1 + [H] | 4.213 |
| C-H | [CH2]Oc1cccc(CP(C)C)c1 + [H] | 4.225 |
| C-C | COc1c[c]ccc1 + [CH2]P(C)C | 4.288 |
| C-O | C[O] + CP(C)Cc1c[c]ccc1 | 4.410 |
| C-H | COc1[c]c(CP(C)C)ccc1 + [H] | 4.868 |
| C-H | COc1c[c]cc(CP(C)C)c1 + [H] | 4.869 |
| C-H | COc1[c]ccc(CP(C)C)c1 + [H] | 4.895 |
| C-H | COc1cc[c]c(CP(C)C)c1 + [H] | 4.920 |

**CC(=O)CC=CC(=O)Cc1cccs1**

| bond | radicals formed | bond dissociation enthalpy (eV) |
| --- | --- | --- |
| C-C | C[C]=O + [CH2]C=CC(=O)Cc1cccs1 | 2.858 |
| C-C | CC(=O)CC=C[C]=O + [CH2]c1cccs1 | 2.979 |
| C-H | CC(=O)CC=CC(=O)[CH]c1cccs1 + [H] | 3.481 |
| C-H | CC(=O)[CH]C=CC(=O)Cc1cccs1 + [H] | 3.503 |
| C-C | [CH3] + O=[C]CC=CC(=O)Cc1cccs1 | 3.702 |
| C-C | [CH2]C(C)=O + [CH]=CC(=O)Cc1cccs1 | 4.150 |
| C-H | [CH2]C(=O)CC=CC(=O)Cc1cccs1 + [H] | 4.168 |
| C-C | [CH]=CCC(C)=O + O=[C]Cc1cccs1 | 4.231 |
| C-C | [CH2]C(=O)C=CCC(C)=O + [c]1cccs1 | 4.427 |
| C-H | CC(=O)C[C]=CC(=O)Cc1cccs1 + [H] | 4.627 |
| C-H | CC(=O)CC=[C]C(=O)Cc1cccs1 + [H] | 4.687 |
| C-H | CC(=O)CC=CC(=O)Cc1c[c]cs1 + [H] | 5.008 |
| C-H | CC(=O)CC=CC(=O)Cc1[c]ccs1 + [H] | 5.017 |
| C-H | CC(=O)CC=CC(=O)Cc1cc[c]s1 + [H] | 5.108 |

**C#CN1CCC(C#N)CC1=O**

| bond | radicals formed | bond dissociation enthalpy (eV) |
| --- | --- | --- |
| C-H | C#CN1CC[C](C#N)CC1=O + [H] | 3.911 |
| C-H | C#CN1[CH]CC(C#N)CC1=O + [H] | 4.048 |
| C-H | C#CN1CCC(C#N)[CH]C1=O + [H] | 4.130 |
| C-H | C#CN1C[CH]C(C#N)CC1=O + [H] | 4.380 |
| C-C | C#CN1CC[CH]CC1=O + [C]#N | 5.070 |
| C-N | [C]#C + N#CC1CC[N]C(=O)C1 | 5.282 |
| C-H | [C]#CN1CCC(C#N)CC1=O + [H] | 5.419 |

**COc1c(C(O)c2ccncc2)ccc(Oc2nnsn2)c1C**

| bond | radicals formed | bond dissociation enthalpy (eV) |
| --- | --- | --- |
| C-O | [CH3] + Cc1c(Oc2nnsn2)ccc(C(O)c2ccncc2)c1[O] | 2.608 |
| C-H | COc1c([C](O)c2ccncc2)ccc(Oc2nnsn2)c1C + [H] | 3.345 |
| C-O | COc1c([CH]c2ccncc2)ccc(Oc2nnsn2)c1C + [OH] | 3.419 |
| C-O | COc1c(C(O)c2ccncc2)ccc([O])c1C + [c]1nnsn1 | 3.621 |
| C-C | COc1[c]ccc(Oc2nnsn2)c1C + O[CH]c1ccncc1 | 3.709 |
| C-C | COc1c([CH]O)ccc(Oc2nnsn2)c1C + [c]1ccncc1 | 3.709 |
| C-H | [CH2]c1c(Oc2nnsn2)ccc(C(O)c2ccncc2)c1OC + [H] | 3.935 |
| C-H | [CH2]Oc1c(C(O)c2ccncc2)ccc(Oc2nnsn2)c1C + [H] | 4.217 |
| C-O | C[O] + Cc1[c]c(C(O)c2ccncc2)ccc1Oc1nnsn1 | 4.354 |
| C-C | COc1[c]c(Oc2nnsn2)ccc1C(O)c1ccncc1 + [CH3] | 4.454 |
| O-H | COc1c(C([O])c2ccncc2)ccc(Oc2nnsn2)c1C + [H] | 4.614 |
| C-H | COc1c(C(O)c2c[c]ncc2)ccc(Oc2nnsn2)c1C + [H] | 4.648 |
| C-H | COc1c(C(O)c2[c]cncc2)ccc(Oc2nnsn2)c1C + [H] | 4.924 |
| C-H | COc1c(C(O)c2ccncc2)[c]cc(Oc2nnsn2)c1C + [H] | 4.945 |
| C-H | COc1c(C(O)c2ccncc2)c[c]c(Oc2nnsn2)c1C + [H] | 4.998 |

**COc1cc(-c2ccccc2)cc(O)n1**

| bond | radicals formed | bond dissociation enthalpy (eV) |
| --- | --- | --- |
| C-O | [CH3] + [O]c1cc(-c2ccccc2)cc(O)n1 | 3.011 |
| O-H | COc1cc(-c2ccccc2)cc([O])n1 + [H] | 3.971 |
| C-H | [CH2]Oc1cc(-c2ccccc2)cc(O)n1 + [H] | 4.263 |
| C-O | C[O] + Oc1cc(-c2ccccc2)c[c]n1 | 4.548 |
| C-H | COc1cc(-c2[c]cccc2)cc(O)n1 + [H] | 4.887 |
| C-H | COc1cc(-c2c[c]ccc2)cc(O)n1 + [H] | 4.887 |
| C-H | COc1cc(-c2cc[c]cc2)cc(O)n1 + [H] | 4.899 |
| C-O | COc1cc(-c2ccccc2)c[c]n1 + [OH] | 4.982 |
| C-H | COc1[c]c(-c2ccccc2)cc(O)n1 + [H] | 5.038 |
| C-H | COc1cc(-c2ccccc2)[c]c(O)n1 + [H] | 5.038 |
| C-C | COc1c[c]cc(O)n1 + [c]1ccccc1 | 5.134 |

**C#Cc1nc(O)cc(Cc2ccccc2)n1**

| bond | radicals formed | bond dissociation enthalpy (eV) |
| --- | --- | --- |
| C-H | C#Cc1nc(O)cc([CH]c2ccccc2)n1 + [H] | 3.584 |
| C-C | C#Cc1n[c]cc(O)n1 + [CH2]c1ccccc1 | 3.884 |
| C-C | C#Cc1nc([CH2])cc(O)n1 + [c]1ccccc1 | 4.069 |
| O-H | C#Cc1nc([O])cc(Cc2ccccc2)n1 + [H] | 4.532 |
| C-H | C#Cc1nc(O)cc(Cc2c[c]ccc2)n1 + [H] | 4.888 |
| C-H | C#Cc1nc(O)cc(Cc2[c]cccc2)n1 + [H] | 4.896 |
| C-H | C#Cc1nc(O)cc(Cc2cc[c]cc2)n1 + [H] | 4.900 |
| C-O | C#Cc1n[c]cc(Cc2ccccc2)n1 + [OH] | 5.051 |
| C-H | C#Cc1nc(O)[c]c(Cc2ccccc2)n1 + [H] | 5.054 |
| C-C | [C]#C + Oc1cc(Cc2ccccc2)n[c]n1 | 5.768 |
| C-H | [C]#Cc1nc(O)cc(Cc2ccccc2)n1 + [H] | 5.804 |

**COC1CCNC1C=C[Si](C)(C)C**

| bond | radicals formed | bond dissociation enthalpy (eV) |
| --- | --- | --- |
| C-H | COC1CCN[C]1C=C[Si](C)(C)C + [H] | 3.194 |
| C-O | [CH3] + C[Si](C)(C)C=CC1NCCC1[O] | 3.597 |
| C-O | C[O] + C[Si](C)(C)C=CC1[CH]CCN1 | 3.715 |
| C-C | COC1[CH]NCC1 + [CH]=C[Si](C)(C)C | 3.860 |
| C-Si | COC1CCNC1C=C[Si](C)C + [CH3] | 3.955 |
| C-H | COC1C[CH]NC1C=C[Si](C)(C)C + [H] | 3.978 |
| N-H | COC1CC[N]C1C=C[Si](C)(C)C + [H] | 4.089 |
| C-H | CO[C]1CCNC1C=C[Si](C)(C)C + [H] | 4.165 |
| C-H | [CH2]OC1CCNC1C=C[Si](C)(C)C + [H] | 4.198 |
| C-H | COC1[CH]CNC1C=C[Si](C)(C)C + [H] | 4.306 |
| C-H | [CH2][Si](C)(C)C=CC1NCCC1OC + [H] | 4.422 |
| C-Si | [CH]=CC1NCCC1OC + C[Si](C)C | 4.467 |
| C-H | COC1CCNC1C=[C][Si](C)(C)C + [H] | 4.493 |
| C-H | COC1CCNC1[C]=C[Si](C)(C)C + [H] | 4.660 |

**COC(=O)CNC(=O)OCSC**

| bond | radicals formed | bond dissociation enthalpy (eV) |
| --- | --- | --- |
| C-S | [CH2]OC(=O)NCC(=O)OC + C[S] | 3.106 |
| C-S | COC(=O)CNC(=O)OC[S] + [CH3] | 3.166 |
| C-O | COC(=O)CNC([O])=O + [CH2]SC | 3.517 |
| C-H | COC(=O)[CH]NC(=O)OCSC + [H] | 3.663 |
| C-C | CO[C]=O + [CH2]NC(=O)OCSC | 3.768 |
| C-O | [CH3] + CSCOC(=O)NCC([O])=O | 3.864 |
| C-N | [CH2]C(=O)OC + CSCOC([NH])=O | 3.986 |
| C-H | [CH2]SCOC(=O)NCC(=O)OC + [H] | 4.083 |
| C-H | COC(=O)CNC(=O)O[CH]SC + [H] | 4.121 |
| C-O | COC(=O)CN[C]=O + CSC[O] | 4.183 |
| C-H | [CH2]OC(=O)CNC(=O)OCSC + [H] | 4.330 |
| C-O | C[O] + CSCOC(=O)NC[C]=O | 4.373 |
| C-N | COC(=O)C[NH] + CSCO[C]=O | 4.391 |
| N-H | COC(=O)C[N]C(=O)OCSC + [H] | 4.729 |